Conformers of C=C(C)[C@H](C=O)c1ccccc1, computed (gas phase, atoms numbered as in the SMILES, hydrogens last, ±0.1 kcal/mol):

conformer: shape, ΔE (kcal/mol)
- 1: C1-C2-C4-C5 119°; C2-C4-C5-O6 -13°; C2-C4-C7-C8 80°, 0.00
- 2: C1-C2-C4-C5 -110°; C2-C4-C5-O6 0°; C2-C4-C7-C8 -90°, 0.03
- 3: C1-C2-C4-C5 -105°; C2-C4-C5-O6 -119°; C2-C4-C7-C8 80°, 0.82
- 4: C1-C2-C4-C5 -120°; C2-C4-C5-O6 111°; C2-C4-C7-C8 153°, 1.08
- 5: C1-C2-C4-C5 20°; C2-C4-C5-O6 -7°; C2-C4-C7-C8 -123°, 1.57